Calculated positions (Å), relaxed molecules. Atoms in the order of the SMILES, hydrogens last

atom x y z
C1 -1.727 2.996 0.751
C2 -1.738 1.968 -0.337
O3 -1.390 2.133 -1.473
O4 -2.198 0.781 0.142
C5 -2.025 -0.334 -0.656
C6 -2.976 -1.238 -0.879
C7 -2.429 -2.371 -1.703
C8 -0.904 -2.182 -1.578
C9 -0.690 -0.684 -1.270
C10 0.487 -0.378 -0.380
C11 1.536 0.416 -0.831
C12 2.621 0.702 -0.008
C13 2.685 0.206 1.291
C14 3.872 0.488 2.170
C15 1.624 -0.577 1.748
C16 0.541 -0.864 0.927
H17 -2.666 2.977 1.298
H18 -1.551 3.976 0.322
H19 -0.928 2.748 1.449
H20 -3.999 -1.147 -0.550
H21 -2.760 -2.284 -2.741
H22 -2.751 -3.348 -1.345
H23 -0.540 -2.766 -0.733
H24 -0.357 -2.499 -2.464
H25 -0.573 -0.120 -2.196
H26 1.496 0.828 -1.832
H27 3.425 1.323 -0.382
H28 4.634 -0.283 2.051
H29 4.328 1.443 1.918
H30 3.587 0.511 3.220
H31 1.644 -0.960 2.761
H32 -0.277 -1.464 1.309

SMILES: CC(=O)OC1=CCC[C@@H]1c1ccc(C)cc1

---

atom x y z
N1 1.928 -1.357 0.236
C2 1.048 -1.503 -0.795
O3 1.385 -1.460 -1.962
C4 -0.393 -1.761 -0.378
C5 -1.177 -2.443 -1.498
O6 -1.781 -1.396 -2.270
C7 -1.764 -0.225 -1.602
O8 -2.186 0.793 -2.064
C9 -1.187 -0.446 -0.208
C10 -0.443 0.716 0.381
C11 0.318 1.574 -0.411
C12 1.066 2.588 0.178
C13 1.062 2.755 1.559
C14 0.297 1.908 2.354
C15 -0.453 0.897 1.765
H16 2.830 -0.987 -0.015
H17 1.572 -1.090 1.136
H18 -0.406 -2.350 0.539
H19 -1.970 -3.076 -1.100
H20 -0.537 -3.009 -2.166
H21 -2.053 -0.666 0.424
H22 0.325 1.454 -1.485
H23 1.650 3.250 -0.446
H24 1.643 3.545 2.012
H25 0.278 2.039 3.426
H26 -1.057 0.244 2.383

SMILES: NC(=O)[C@@H]1COC(=O)[C@@H]1c1ccccc1

---

atom x y z
C1 -1.204 0.165 1.076
C2 -0.018 0.549 0.223
C3 -0.019 0.055 -1.247
C4 1.253 -0.721 -0.875
O5 2.035 -1.428 -1.453
N6 1.176 -0.284 0.419
H7 -2.080 0.750 0.794
H8 -1.001 0.347 2.130
H9 -1.432 -0.892 0.947
H10 0.203 1.613 0.309
H11 -0.862 -0.578 -1.512
H12 0.137 0.816 -2.006
H13 1.810 -0.392 1.192

SMILES: C[C@@H]1CC(=O)N1